# Computed conformers (gas phase, atoms numbered as in the SMILES, hydrogens last, from a machine-learned potential, ±0.4 kJ/mol)

## O=C(CC(F)(F)F)NCC1CCC1

conformer,shape,relative energy (kJ/mol)
1,O1-C2-C3-C4 -119°; C2-C3-C4-F5 -69°; O1-C2-N8-C9 8°; C2-N8-C9-C10 97°; N8-C9-C10-C11 -64°,0.0
2,O1-C2-C3-C4 132°; C2-C3-C4-F5 -173°; O1-C2-N8-C9 0°; C2-N8-C9-C10 80°; N8-C9-C10-C11 67°,1.0
3,O1-C2-C3-C4 132°; C2-C3-C4-F5 -52°; O1-C2-N8-C9 -4°; C2-N8-C9-C10 98°; N8-C9-C10-C11 -53°,1.3
4,O1-C2-C3-C4 132°; C2-C3-C4-F5 -172°; O1-C2-N8-C9 -4°; C2-N8-C9-C10 -168°; N8-C9-C10-C11 67°,2.7
5,O1-C2-C3-C4 -123°; C2-C3-C4-F5 173°; O1-C2-N8-C9 0°; C2-N8-C9-C10 106°; N8-C9-C10-C11 51°,3.7

## O=C(CC(F)(F)F)NCF

conformer,shape,relative energy (kJ/mol)
1,O1-C2-C3-C4 -135°; C2-C3-C4-F5 52°; O1-C2-N8-C9 -5°; C2-N8-C9-F10 -90°,0.0
2,O1-C2-C3-C4 90°; C2-C3-C4-F5 -178°; O1-C2-N8-C9 170°; C2-N8-C9-F10 -75°,8.4
3,O1-C2-C3-C4 0°; C2-C3-C4-F5 180°; O1-C2-N8-C9 -168°; C2-N8-C9-F10 73°,11.9
4,O1-C2-C3-C4 92°; C2-C3-C4-F5 -173°; O1-C2-N8-C9 -167°; C2-N8-C9-F10 91°,16.8
5,O1-C2-C3-C4 1°; C2-C3-C4-F5 61°; O1-C2-N8-C9 0°; C2-N8-C9-F10 180°,24.2

## O=C(CC(F)(F)F)NC[SiH3]

conformer,shape,relative energy (kJ/mol)
1,O1-C2-C3-C4 -125°; C2-C3-C4-F5 -69°; O1-C2-N8-C9 6°; C2-N8-C9-Si10 97°,0.0
2,O1-C2-C3-C4 131°; C2-C3-C4-F5 -52°; O1-C2-N8-C9 -5°; C2-N8-C9-Si10 142°,0.3
3,O1-C2-C3-C4 132°; C2-C3-C4-F5 -173°; O1-C2-N8-C9 -2°; C2-N8-C9-Si10 86°,0.4
4,O1-C2-C3-C4 134°; C2-C3-C4-F5 68°; O1-C2-N8-C9 -3°; C2-N8-C9-Si10 -179°,1.6
5,O1-C2-C3-C4 -2°; C2-C3-C4-F5 -179°; O1-C2-N8-C9 3°; C2-N8-C9-Si10 94°,9.7

## O=C(CC(F)(F)F)NCc1ccc(Cl)cc1

conformer,shape,relative energy (kJ/mol)
1,O1-C2-C3-C4 -122°; C2-C3-C4-F5 -69°; O1-C2-N8-C9 8°; C2-N8-C9-C10 92°; N8-C9-C10-C11 109°,0.0
2,O1-C2-C3-C4 129°; C2-C3-C4-F5 68°; O1-C2-N8-C9 2°; C2-N8-C9-C10 87°; N8-C9-C10-C11 -79°,0.5
3,O1-C2-C3-C4 -133°; C2-C3-C4-F5 -69°; O1-C2-N8-C9 4°; C2-N8-C9-C10 -140°; N8-C9-C10-C11 -108°,3.3
4,O1-C2-C3-C4 -136°; C2-C3-C4-F5 52°; O1-C2-N8-C9 2°; C2-N8-C9-C10 -85°; N8-C9-C10-C11 -20°,6.0

## O=C(CC(F)(F)F)NCc1ccccc1

conformer,shape,relative energy (kJ/mol)
1,O1-C2-C3-C4 -123°; C2-C3-C4-F5 -69°; O1-C2-N8-C9 8°; C2-N8-C9-C10 95°; N8-C9-C10-C11 -67°,0.0
2,O1-C2-C3-C4 -125°; C2-C3-C4-F5 -69°; O1-C2-N8-C9 6°; C2-N8-C9-C10 100°; N8-C9-C10-C11 -55°,0.1
3,O1-C2-C3-C4 -139°; C2-C3-C4-F5 -67°; O1-C2-N8-C9 -2°; C2-N8-C9-C10 -92°; N8-C9-C10-C11 75°,0.2
4,O1-C2-C3-C4 139°; C2-C3-C4-F5 68°; O1-C2-N8-C9 3°; C2-N8-C9-C10 95°; N8-C9-C10-C11 113°,0.3
5,O1-C2-C3-C4 6°; C2-C3-C4-F5 60°; O1-C2-N8-C9 9°; C2-N8-C9-C10 89°; N8-C9-C10-C11 103°,8.5

## O=C(CC(F)(F)F)NCc1ccco1

conformer,shape,relative energy (kJ/mol)
1,O1-C2-C3-C4 139°; C2-C3-C4-F5 67°; O1-C2-N8-C9 4°; C2-N8-C9-C10 85°; N8-C9-C10-C11 -98°,0.0
2,O1-C2-C3-C4 125°; C2-C3-C4-F5 68°; O1-C2-N8-C9 -10°; C2-N8-C9-C10 -86°; N8-C9-C10-C11 105°,0.0
3,O1-C2-C3-C4 -126°; C2-C3-C4-F5 171°; O1-C2-N8-C9 6°; C2-N8-C9-C10 -154°; N8-C9-C10-C11 122°,2.0
4,O1-C2-C3-C4 133°; C2-C3-C4-F5 68°; O1-C2-N8-C9 -2°; C2-N8-C9-C10 169°; N8-C9-C10-C11 110°,2.4
5,O1-C2-C3-C4 133°; C2-C3-C4-F5 69°; O1-C2-N8-C9 0°; C2-N8-C9-C10 -180°; N8-C9-C10-C11 117°,2.5